Tautomers, computed (isolated molecules, 298.15 K, ±0.03 eV)

| tautomer A | tautomer B | ΔH (A to B) (eV) | ΔG (A to B) (eV) | B at equilibrium (%) |
| --- | --- | --- | --- | --- |
| C=C(O)c1nc2ccc(C(=O)OC)cc2[nH]1 | COC(=O)c1ccc2nc(C(C)=O)[nH]c2c1 | -0.448 | -0.483 | >99 |
| C=C(O)C1=NC2=CC(C(=O)OC)C=CC2=N1 | COC(=O)c1ccc2nc(C(C)=O)[nH]c2c1 | -1.980 | -2.007 | >99 |
| COC(=O)c1ccc2c(c1)=NC(=C(C)O)N=2 | COC(=O)c1ccc2nc(C(C)=O)[nH]c2c1 | -0.991 | -1.011 | >99 |
| COC(=O)C1C=CC2=NC(C(C)=O)=NC2=C1 | COC(=O)c1ccc2nc(C(C)=O)[nH]c2c1 | -1.871 | -1.857 | >99 |
| COC(=O)C1C=CC2=NC(C(N)=O)=NC2=C1 | COC(=O)c1ccc2nc(C(N)=O)[nH]c2c1 | -1.888 | -1.865 | >99 |
| COC(=O)c1ccc2c(c1)=NC(C(N)=O)N=2 | COC(=O)c1ccc2nc(C(N)=O)[nH]c2c1 | -1.716 | -1.705 | >99 |
| COC(O)=c1ccc2c(c1)N=C(C(N)=O)N=2 | COC(=O)c1ccc2nc(C(N)=O)[nH]c2c1 | -2.043 | -2.028 | >99 |
| COC(=O)c1ccc2c(c1)=NC(C(=N)O)N=2 | COC(=O)c1ccc2nc(C(N)=O)[nH]c2c1 | -2.257 | -2.253 | >99 |
| C=c1nc2c([nH]1)=CC(C(=O)OC)C=C2 | COC(=O)c1ccc2nc(C)[nH]c2c1 | -1.877 | -1.874 | >99 |
| COC(O)=c1ccc2c(c1)N=C(C)N=2 | COC(=O)c1ccc2nc(C)[nH]c2c1 | -1.832 | -1.831 | >99 |
| COC(=O)c1ccc2[nH]c(C)nc2c1 | COC(=O)c1ccc2nc(C)[nH]c2c1 | -0.006 | -0.008 | 58 |
| C=c1nc2ccc(=C(O)OC)cc2[nH]1 | COC(=O)c1ccc2nc(C)[nH]c2c1 | -2.373 | -2.358 | >99 |
| COC(O)=c1ccc2c(c1)N=C(Cl)N=2 | COC(=O)c1ccc2nc(Cl)[nH]c2c1 | -1.708 | -1.701 | >99 |
| COC(=O)C1C=CC2=NC(Cl)=NC2=C1 | COC(=O)c1ccc2nc(Cl)[nH]c2c1 | -1.523 | -1.507 | >99 |
| COC(=O)c1ccc2[nH]c(Cl)nc2c1 | COC(=O)c1ccc2nc(Cl)[nH]c2c1 | -0.006 | 0.001 | 49 |
| COC(=O)c1ccc2[nH]c(=N)[nH]c2c1 | COC(=O)c1ccc2nc(N)[nH]c2c1 | -0.283 | -0.268 | >99 |
| COC(=O)C1C=CC2=NC(=N)NC2=C1 | COC(=O)c1ccc2nc(N)[nH]c2c1 | -1.475 | -1.458 | >99 |
| COC(O)=c1ccc2c(c1)NC(=N)N=2 | COC(=O)c1ccc2nc(N)[nH]c2c1 | -1.915 | -1.889 | >99 |
| COC(=O)c1ccc2[nH]c(N)nc2c1 | COC(=O)c1ccc2nc(N)[nH]c2c1 | -0.021 | -0.017 | 66 |
| COC(=O)c1ccc2[nH]c(NC(C)=O)nc2c1 | COC(=O)c1ccc2nc(NC(C)=O)[nH]c2c1 | -0.007 | -0.009 | 59 |
| C=C(O)Nc1nc2ccc(C(=O)OC)cc2[nH]1 | COC(=O)c1ccc2nc(NC(C)=O)[nH]c2c1 | -1.105 | -1.115 | >99 |
| C=C(O)NC1=NC2=CC(C(=O)OC)C=CC2=N1 | COC(=O)c1ccc2nc(NC(C)=O)[nH]c2c1 | -2.295 | -2.313 | >99 |
| COC(=O)c1ccc2nc(N=C(C)O)[nH]c2c1 | COC(=O)c1ccc2nc(NC(C)=O)[nH]c2c1 | -0.184 | -0.221 | >99 |
| COC(=O)c1ccc2[nH]c(S(C)(=O)=O)nc2c1 | COC(=O)c1ccc2nc(S(C)(=O)=O)[nH]c2c1 | 0.006 | 0.011 | 40 |
| COC(=O)C1C=CC2=NC(S(C)(=O)=O)=NC2=C1 | COC(=O)c1ccc2nc(S(C)(=O)=O)[nH]c2c1 | -1.706 | -1.686 | >99 |
| COC(O)=c1ccc2c(c1)N=C(S(C)(=O)=O)N=2 | COC(=O)c1ccc2nc(S(C)(=O)=O)[nH]c2c1 | -1.842 | -1.834 | >99 |
| COC(=O)c1ccc2[nH]c(S)nc2c1 | COC(=O)c1ccc2nc(S)[nH]c2c1 | -0.011 | -0.004 | 54 |
| COC(=O)C1C=CC2=NC(S)=NC2=C1 | COC(=O)c1ccc2nc(S)[nH]c2c1 | -1.458 | -1.458 | >99 |
| COC(O)=c1ccc2c(c1)NC(=S)N=2 | COC(=O)c1ccc2nc(S)[nH]c2c1 | -1.568 | -1.576 | >99 |
| COC(=O)c1ccc2[nH]c(=S)[nH]c2c1 | COC(=O)c1ccc2nc(S)[nH]c2c1 | 0.350 | 0.323 | <1 |